Conformers of NCC/C=C/c1cccc(C(N)=O)c1, calculated (gas phase, atoms numbered as in the SMILES, hydrogens last, ±0.1 kcal/mol)

conformer: shape, ΔE (kcal/mol)
- 1: H15-N1-C2-C3 -61°; N1-C2-C3-C4 66°; C2-C3-C4-C5 -112°; C4-C5-C6-C7 -169°; C9-C10-C11-N12 -19°, 0.00
- 2: H15-N1-C2-C3 -61°; N1-C2-C3-C4 65°; C2-C3-C4-C5 -112°; C4-C5-C6-C7 -166°; C9-C10-C11-N12 -158°, 0.25
- 3: H15-N1-C2-C3 63°; N1-C2-C3-C4 -65°; C2-C3-C4-C5 110°; C4-C5-C6-C7 -17°; C9-C10-C11-N12 -161°, 0.29
- 4: H15-N1-C2-C3 60°; N1-C2-C3-C4 -66°; C2-C3-C4-C5 111°; C4-C5-C6-C7 -14°; C9-C10-C11-N12 -19°, 0.32
- 5: H15-N1-C2-C3 -179°; N1-C2-C3-C4 66°; C2-C3-C4-C5 -110°; C4-C5-C6-C7 -5°; C9-C10-C11-N12 19°, 0.34